Calculated conformers (isolated molecules, atoms numbered as in the SMILES, hydrogens last, machine-learned potential, ±0.4 kJ/mol)

CSc1coc(CCC[C@@H]2C[C@H]3COCOC[C@H]3C2)n1:

| conformer | shape | energy above the lowest (kJ/mol) |
| --- | --- | --- |
| 1 | C1-S2-C3-C4 135°; O5-C6-C7-C8 63°; C6-C7-C8-C9 82°; C7-C8-C9-C10 -63°; C8-C9-C10-C11 -60° | 0.0 |
| 2 | C1-S2-C3-C4 132°; O5-C6-C7-C8 68°; C6-C7-C8-C9 52°; C7-C8-C9-C10 54°; C8-C9-C10-C11 177° | 4.7 |
| 3 | C1-S2-C3-C4 135°; O5-C6-C7-C8 164°; C6-C7-C8-C9 -84°; C7-C8-C9-C10 61°; C8-C9-C10-C11 -87° | 7.2 |
| 4 | C1-S2-C3-C4 133°; O5-C6-C7-C8 71°; C6-C7-C8-C9 178°; C7-C8-C9-C10 179°; C8-C9-C10-C11 180° | 10.1 |
| 5 | C1-S2-C3-C4 1°; O5-C6-C7-C8 -61°; C6-C7-C8-C9 -63°; C7-C8-C9-C10 176°; C8-C9-C10-C11 -68° | 11.0 |

CSc1cocc1NCCl:

| conformer | shape | energy above the lowest (kJ/mol) |
| --- | --- | --- |
| 1 | C1-S2-C3-C4 -107°; C6-C7-N8-C9 -7°; C7-N8-C9-Cl10 -66° | 0.0 |
| 2 | C1-S2-C3-C4 -97°; C6-C7-N8-C9 44°; C7-N8-C9-Cl10 67° | 3.1 |
| 3 | C1-S2-C3-C4 15°; C6-C7-N8-C9 -1°; C7-N8-C9-Cl10 -67° | 8.2 |
| 4 | C1-S2-C3-C4 90°; C6-C7-N8-C9 -133°; C7-N8-C9-Cl10 63° | 9.8 |

CSc1conc1C:

| conformer | shape | energy above the lowest (kJ/mol) |
| --- | --- | --- |
| 1 | C1-S2-C3-C4 104° | 0.0 |
| 2 | C1-S2-C3-C4 1° | 2.4 |

CSc1csc([C@@H](COC[C@H]2Cc3[nH]ccc32)C(N)=O)c1:

| conformer | shape | energy above the lowest (kJ/mol) |
| --- | --- | --- |
| 1 | C1-S2-C3-C4 -113°; S5-C6-C7-C8 116°; C6-C7-C8-O9 57°; C7-C8-O9-C10 122°; C8-O9-C10-C11 -160° | 0.0 |
| 2 | C1-S2-C3-C4 -84°; S5-C6-C7-C8 145°; C6-C7-C8-O9 -59°; C7-C8-O9-C10 -178°; C8-O9-C10-C11 -92° | 0.8 |
| 3 | C1-S2-C3-C4 114°; S5-C6-C7-C8 -98°; C6-C7-C8-O9 -164°; C7-C8-O9-C10 147°; C8-O9-C10-C11 -86°; hydrogen bond N19-H···O9 2.08 Å | 10.3 |
| 4 | C1-S2-C3-C4 -124°; S5-C6-C7-C8 139°; C6-C7-C8-O9 62°; C7-C8-O9-C10 100°; C8-O9-C10-C11 -177° | 12.9 |
| 5 | C1-S2-C3-C4 -110°; S5-C6-C7-C8 -57°; C6-C7-C8-O9 -163°; C7-C8-O9-C10 -174°; C8-O9-C10-C11 82°; hydrogen bond N19-H···O9 2.00 Å | 18.5 |

CSc1csc(OC(F)(F)F)c1OCc1ccn(C(N)=O)c1:

| conformer | shape | energy above the lowest (kJ/mol) |
| --- | --- | --- |
| 1 | C1-S2-C3-C4 121°; S5-C6-O7-C8 -91°; C6-O7-C8-F9 65°; C6-C12-O13-C14 99°; C12-O13-C14-C15 -65° | 0.0 |
| 2 | C1-S2-C3-C4 122°; S5-C6-O7-C8 64°; C6-O7-C8-F9 173°; C6-C12-O13-C14 54°; C12-O13-C14-C15 65° | 1.4 |
| 3 | C1-S2-C3-C4 120°; S5-C6-O7-C8 44°; C6-O7-C8-F9 167°; C6-C12-O13-C14 41°; C12-O13-C14-C15 54° | 7.3 |
| 4 | C1-S2-C3-C4 123°; S5-C6-O7-C8 85°; C6-O7-C8-F9 174°; C6-C12-O13-C14 -22°; C12-O13-C14-C15 -161° | 8.1 |
| 5 | C1-S2-C3-C4 122°; S5-C6-O7-C8 108°; C6-O7-C8-F9 88°; C6-C12-O13-C14 121°; C12-O13-C14-C15 -50° | 11.5 |

CSc1csc([N+](=O)[O-])c1Sc1nnccc1C:

| conformer | shape | energy above the lowest (kJ/mol) |
| --- | --- | --- |
| 1 | C1-S2-C3-C4 -107°; S5-C6-N7-O8 180°; C6-C10-S11-C12 61°; C10-S11-C12-N13 35° | 0.0 |
| 2 | C1-S2-C3-C4 108°; S5-C6-N7-O8 -179°; C6-C10-S11-C12 -63°; C10-S11-C12-N13 -28° | 0.1 |
| 3 | C1-S2-C3-C4 0°; S5-C6-N7-O8 -4°; C6-C10-S11-C12 68°; C10-S11-C12-N13 9° | 1.3 |
| 4 | C1-S2-C3-C4 60°; S5-C6-N7-O8 -15°; C6-C10-S11-C12 -122°; C10-S11-C12-N13 12° | 3.7 |
| 5 | C1-S2-C3-C4 112°; S5-C6-N7-O8 0°; C6-C10-S11-C12 61°; C10-S11-C12-N13 10° | 5.5 |